Isomers (calculated, gas phase, 298.15 K):

C16H22N4O3S (±1.4 kJ/mol)

isomer: enthalpy above the lowest of these (kJ/mol)
- CC(C)[C@@H]1CS[C@@H]2CC[C@@H]([C@@H](C=O)c3cnnnc3[N+](=O)[O-])[C@@H]2C1: 0.0
- CC(C)[C@@H]1CS[C@@H]2CC[C@H]([C@H](C=O)c3cnnnc3[N+](=O)[O-])[C@@H]2C1: 0.3
- CC(C)[C@@H]1CS[C@@H]2CC[C@@H]([C@H](C=O)c3cnnnc3[N+](=O)[O-])[C@@H]2C1: 0.8
- CC(C)[C@@H]1CS[C@@H]2CC[C@@H]([C@@H](C=O)c3cnnnc3[N+](=O)[O-])[C@H]2C1: 10.7

C10H13NO3S2 (±3 kJ/mol)

- CSc1cccc(NC(=O)CS(C)(=O)=O)c1: 0.0
- CSc1cccc(C(=O)NCS(C)(=O)=O)c1: 4.6
- CSCNC(=O)c1cccc(S(C)(=O)=O)c1: 16.0
- CSc1cccc(S(=O)(=O)NCC(C)=O)c1: 52.9
- CSCNS(=O)(=O)c1cccc(C(C)=O)c1: 56.1
- CS(=O)(=O)CC(=S)OCc1ccc(N)cc1: 75.6

C5H6N2O2S (±1.9 kJ/mol)

- CSc1cc(C(=O)O)n[nH]1: 0.0
- COC(=O)c1cc(S)n[nH]1: 29.6
- C[S@@](=O)c1ccnc(O)n1: 53.0
- CS(=O)(=O)c1ccncn1: 68.2
- CS(=O)(=O)c1ncccn1: 79.7
- C[S@@](=O)c1cc(C=O)n[nH]1: 152.8

C18H35N3O (±1.3 kJ/mol)

- O[C@@H](CN[C@@H]1CCCCNCC1)C[C@@H]1CC[C@H]2CCC[C@@H]2N1: 0.0
- O[C@@H](CN[C@@H]1CCCCNCC1)C[C@@H]1CC[C@@H]2CCC[C@@H]2N1: 3.0
- O[C@@H](CN[C@@H]1CCCCNCC1)C[C@H]1CC[C@@H]2CCC[C@H]2N1: 5.8
- O[C@@H](CN[C@@H]1CCCCNCC1)C[C@@H]1CC[C@@H]2CCC[C@H]2N1: 23.6

C14H16F2O (±1.1 kJ/mol)

- C=C[C@@H](OC/C=C/c1ccc(C)cc1)C(F)F: 0.0
- C=C[C@@H](OC/C=C\c1ccc(C)cc1)C(F)F: 8.9

C4H8OS (±0.7 kJ/mol)

- CS/C=C\CO: 0.0
- CS/C=C/CO: 0.3

C7H11NO2 (±1.9 kJ/mol)

- C=C[C@@H]1CCN(C(=O)O)C1: 0.0
- CN(C)/C=C/C=C/C(=O)O: 73.2
- CC#CC[C@@H](CN)C(=O)O: 111.9
- C=CO[C@@H](/C=C\N)[C@H]1CO1: 280.3
- CC(=O)[C@@H](CC1CC1)N=O: 331.6

C8H16O2 (±0.8 kJ/mol)

- CC(C)(C)CO/C=C/CO: 0.0
- CC(C)(C)CO/C=C\CO: 8.5